# Enthalpies of homolysis (computed, isolated molecules, 298.15 K, machine-learned potential, ±0.016 eV)

## OCS

bond: radicals formed; enthalpy of homolysis (eV)
C-O: hydroxyl radical, [OH] + [CH2]S; 3.863
C-S: [CH2]O + sulfanyl radical, [SH]; 3.157
O-H: [O]CS + hydrogen atom, [H]; 4.579
C-H: O[CH]S + hydrogen atom, [H]; 4.026
S-H: OC[S] + hydrogen atom, [H]; 3.788

## OC[SiH3]

C-O: hydroxyl radical, [OH] + [CH2][SiH3]; 3.749
C-Si: [CH2]O + [SiH3]; 3.381
O-H: [O]C[SiH3] + hydrogen atom, [H]; 4.210
C-H: O[CH][SiH3] + hydrogen atom, [H]; 3.895
Si-H: OC[SiH2] + hydrogen atom, [H]; 4.021

## C#CCCOB(O)O

C-C: [C]#C + [CH2]COB(O)O; 5.458
C-C: C#C[CH2] + [CH2]OB(O)O; 3.353
C-O: C#CC[CH2] + [O]B(O)O; 4.242
B-O: C#CCC[O] + O[B]O; 5.895
B-O: C#CCCO[B]O + hydroxyl radical, [OH]; 6.443
C-H: [C]#CCCOB(O)O + hydrogen atom, [H]; 5.783
C-H: C#C[CH]COB(O)O + hydrogen atom, [H]; 3.924
C-H: C#CC[CH]OB(O)O + hydrogen atom, [H]; 4.236
O-H: C#CCCOB([O])O + hydrogen atom, [H]; 5.207